Relaxed molecules: calculated positions (Å); atoms in no particular order

{"atoms": ["H", "Cl", "C", "O", "C", "O", "H", "H", "H", "H", "O", "C"],
 "positions": [[-0.389, 0.104, -2.442], [-1.63, -1.467, 1.406], [0.461, -0.364, -0.772], [1.766, -0.283, -1.21], [0.324, 0.233, 0.631], [-0.439, 0.412, -1.535], [-0.958, 0.618, 2.289], [-1.74, 0.765, 0.683], [2.197, 0.411, -0.694], [0.167, -1.414, -0.789], [1.27, 0.778, 1.146], [-1.033, 0.207, 1.289]]}

Bonds of each atom but hydrogen, with their lengths:
Cl2: C12 1.781
C3: O4 1.379, C5 1.531, O6 1.412, H10 1.091
O4: C3 1.379, H9 0.966
C5: C3 1.531, O11 1.207, C12 1.508
O6: H1 0.959, C3 1.412
O11: C5 1.207
C12: Cl2 1.781, C5 1.508, H7 1.084, H8 1.086

Double bond: C5=O11

SMILES: O=C(CCl)C(O)O

Atoms in the order of the SMILES: O11, C5, C12, Cl2, C3, O4, O6

---

{"atoms": ["S", "O", "H", "C", "F", "H", "H", "O", "C", "C", "H", "C", "H", "C", "H", "H", "O"],
 "positions": [[1.591, -1.334, -0.982], [-2.247, 0.487, 0.587], [-2.181, -0.543, 2.364], [-0.98, 0.093, 0.293], [-2.179, 1.432, 2.63], [0.645, -0.018, -2.746], [2.084, 0.413, 0.574], [2.337, -1.86, -2.148], [0.421, -0.179, -1.698], [2.637, -0.079, -0.221], [-3.706, 0.345, 1.945], [-0.669, 0.337, -1.124], [-1.358, 0.948, -1.689], [-2.622, 0.349, 1.931], [3.495, -0.614, 0.18], [2.958, 0.619, -0.992], [-0.226, -0.394, 1.094]]}

Bonds of each atom but hydrogen, with their lengths:
S1: O8 1.481, C9 1.793, C10 1.802
O2: C4 1.359, C14 1.402
C4: O2 1.359, C12 1.471, O17 1.203
F5: C14 1.363
O8: S1 1.481
C9: S1 1.793, H6 1.084, C12 1.336
C10: S1 1.802, H7 1.086, H15 1.088, H16 1.088
C12: C4 1.471, C9 1.336, H13 1.080
C14: O2 1.402, H3 1.085, F5 1.363, H11 1.084
O17: C4 1.203

Double bonds: S1=O8, C4=O17, C9=C12

SMILES: C[S@](=O)/C=C\C(=O)OCF

Atoms in the order of the SMILES: C10, S1, O8, C9, C12, C4, O17, O2, C14, F5